**Isomers, calculated (isolated molecules, 298.15 K, from a machine-learned potential, ±0.2 kcal/mol)**

**C10H17FN4S**

isomer: relative enthalpy (kcal/mol)
C#C[C@@H]1S[C@@H]2CC[C@H](NN)[C@@]2(NN)C[C@@H]1F: 0.0
C#C[C@@H]1S[C@@H]2CC[C@@H](NN)[C@]2(NN)C[C@@H]1F: 2.1
C#C[C@@H]1S[C@@H]2CC[C@@H](NN)[C@@]2(NN)C[C@H]1F: 3.0
C#C[C@@H]1S[C@@H]2CC[C@@H](NN)[C@]2(NN)C[C@H]1F: 4.0

**C9H13BO2**

CC#C[C@@H]1CCC=C[C@H]1B(O)O: 0.0
CC#C[C@@H]1CCC=C[C@@H]1B(O)O: 0.4